# Calculated torsional profiles (gas phase, the rest relaxed at each angle, atoms numbered as in the SMILES, hydrogens last, ±0.4 kJ/mol)

## C=C(O)CC#CC

{"c1_c2_c4_c5_angle_degrees": 0, "energy_kj_per_mol": 7}
{"c1_c2_c4_c5_angle_degrees": 60, "energy_kj_per_mol": 20}
{"c1_c2_c4_c5_angle_degrees": 120, "energy_kj_per_mol": 2}
{"c1_c2_c4_c5_angle_degrees": 180, "energy_kj_per_mol": 5}
{"c1_c2_c4_c5_angle_degrees": 240, "energy_kj_per_mol": 2}
{"c1_c2_c4_c5_angle_degrees": 300, "energy_kj_per_mol": 20}

## C[SiH2]O

{"c1_si2_o3_h9_angle_degrees": 0, "energy_kj_per_mol": 5}
{"c1_si2_o3_h9_angle_degrees": 60, "energy_kj_per_mol": 2}
{"c1_si2_o3_h9_angle_degrees": 120, "energy_kj_per_mol": 3}
{"c1_si2_o3_h9_angle_degrees": 180, "energy_kj_per_mol": 0}
{"c1_si2_o3_h9_angle_degrees": 240, "energy_kj_per_mol": 3}
{"c1_si2_o3_h9_angle_degrees": 300, "energy_kj_per_mol": 2}

## N=CCc1ccccc1

{"n1_c2_c3_c4_angle_degrees": 0, "energy_kj_per_mol": 0}
{"n1_c2_c3_c4_angle_degrees": 60, "energy_kj_per_mol": 12}
{"n1_c2_c3_c4_angle_degrees": 120, "energy_kj_per_mol": 5}
{"n1_c2_c3_c4_angle_degrees": 180, "energy_kj_per_mol": 11}
{"n1_c2_c3_c4_angle_degrees": 240, "energy_kj_per_mol": 5}
{"n1_c2_c3_c4_angle_degrees": 300, "energy_kj_per_mol": 12}